Bond dissociation enthalpy by substituent, computed (isolated molecules, 298.15 K, from a machine-learned potential, ±0.5 kcal/mol)

substituent	molecule	product	bond dissociation enthalpy (kcal/mol)
propargyl	C#CCNC(=O)NS(C)(=O)=O	C#CCNC(=O)[N]S(C)(=O)=O + [H]	111.3
2-furyl	CS(=O)(=O)NC(=O)Nc1ccco1	CS(=O)(=O)[N]C(=O)Nc1ccco1 + [H]	99.2
aminomethyl	CS(=O)(=O)NC(=O)NCN	CS(=O)(=O)[N]C(=O)NCN + [H]	111.1
H	CS(=O)(=O)NC(N)=O	CS(=O)(=O)[N]C(N)=O + [H]	111.4
vinyl	C=CNC(=O)NS(C)(=O)=O	C=CNC(=O)[N]S(C)(=O)=O + [H]	111.0
acetamido	CC(=O)NNC(=O)NS(C)(=O)=O	CC(=O)NNC(=O)[N]S(C)(=O)=O + [H]	105.9
allyl	C=CCNC(=O)NS(C)(=O)=O	C=CCNC(=O)[N]S(C)(=O)=O + [H]	110.8

substituent	molecule	product	bond dissociation enthalpy (kcal/mol)
aminomethyl	COC(=O)c1cccnc1CN	COC(=O)c1[c]ccnc1CN + [H]	112.7
formyl	COC(=O)c1cccnc1C=O	COC(=O)c1[c]ccnc1C=O + [H]	113.6
bromo	COC(=O)c1cccnc1Br	COC(=O)c1[c]ccnc1Br + [H]	113.3
carbamoyl	COC(=O)c1cccnc1C(N)=O	COC(=O)c1[c]ccnc1C(N)=O + [H]	113.5
trifluoromethyl	COC(=O)c1cccnc1C(F)(F)F	COC(=O)c1[c]ccnc1C(F)(F)F + [H]	114.4
phenyl	COC(=O)c1cccnc1-c1ccccc1	COC(=O)c1[c]ccnc1-c1ccccc1 + [H]	113.6
cyano	COC(=O)c1cccnc1C#N	COC(=O)c1[c]ccnc1C#N + [H]	114.8
dimethylamino	COC(=O)c1cccnc1N(C)C	COC(=O)c1[c]ccnc1N(C)C + [H]	112.2

substituent	molecule	product	bond dissociation enthalpy (kcal/mol)
carboxy	O=C(O)COC(=O)C(O)C(F)(F)F	O=[C]OCC(=O)O + O[CH]C(F)(F)F	88.5
tert-butyl	CC(C)(C)COC(=O)C(O)C(F)(F)F	CC(C)(C)CO[C]=O + O[CH]C(F)(F)F	87.8
bromo	O=C(OCBr)C(O)C(F)(F)F	O=[C]OCBr + O[CH]C(F)(F)F	87.2
chloro	O=C(OCCl)C(O)C(F)(F)F	O=[C]OCCl + O[CH]C(F)(F)F	87.0
fluoro	O=C(OCF)C(O)C(F)(F)F	O=[C]OCF + O[CH]C(F)(F)F	86.3
methylthio	CSCOC(=O)C(O)C(F)(F)F	CSCO[C]=O + O[CH]C(F)(F)F	87.7
trifluoromethyl	O=C(OCC(F)(F)F)C(O)C(F)(F)F	O=[C]OCC(F)(F)F + O[CH]C(F)(F)F	87.4
isopropyl	CC(C)COC(=O)C(O)C(F)(F)F	CC(C)CO[C]=O + O[CH]C(F)(F)F	87.6